**Electron affinities of radicals, computed (gas phase, 298.15 K, ±0.6 kcal/mol)**

radical	anion	electron affinity (kcal/mol)
CC(C)(C)C[C](N)C(=O)O	CC(C)(C)C[C-](N)C(=O)O	25.5
[CH2]C(=O)NCC=CC(=O)COC(C)=O	[CH2-]C(=O)NCC=CC(=O)COC(C)=O	47.4
CCOC1CC[C](C(C)=O)C(OCC)(C(N)=O)C1	CCOC1CC[C-](C(C)=O)C(OCC)(C(N)=O)C1	52.1
COCC=N[CH]C(=O)O	COCC=N[CH-]C(=O)O	52.1
CSC1=CC=C(Br)[N]1	CSc1ccc(Br)[n-]1	54.2
[CH2]C(=O)C1CCC(OCC)CC1(OCC)C(N)=O	[CH2-]C(=O)C1CCC(OCC)CC1(OCC)C(N)=O	59.6
CC(=O)NCC=CC(=O)[CH]OC(C)=O	CC(=O)NCC=CC(=O)[CH-]OC(C)=O	61.9
[CH2]C(=O)OCC(=O)C=CCNC(C)=O	[CH2-]C(=O)OCC(=O)C=CCNC(C)=O	62.2
CC(=O)[N]CC=CC(=O)COC(C)=O	CC(=O)[N-]CC=CC(=O)COC(C)=O	73.7
CCOC1CCC(C(C)=O)C(OCC)(C([NH])=O)C1	CCOC1CCC(C(C)=O)C(OCC)(C([NH-])=O)C1	73.9
CC(C)c1ccncc1C([NH])=O	CC(C)c1ccncc1C([NH-])=O	75.0
COCC=NCC([O])=O	COCC=NCC(=O)[O-]	87.2